# Electron affinities of radicals (computed, gas phase, 298.15 K, from a machine-learned potential, ±1.9 kJ/mol)

radical: anion, electron affinity (kJ/mol)
- [CH2]C(=O)SCP(C)C: [CH2-]C(=O)SCP(C)C, 225